Enthalpies of isomers of C9H9F3O2, calculated (isolated molecules, 298.15 K, machine-learned potential, ±0.2 kcal/mol)

isomer: ΔH relative to the lowest isomer listed (kcal/mol)
C#CC/C=C\O[C@@H](C=C)OC(F)(F)F: 0.0
C#CC/C=C/O[C@@H](C=C)OC(F)(F)F: 0.1